Computed positions (Å), displacements from the relaxed shape (Å), forces (eV/Å, ±0.009) and work on the way back, half of force times distance (eV), distorted molecules. Atoms in the order of the SMILES, hydrogens last

**CC(C)c1ccc(-c2ccc(Cl)cc2)[nH]1**

atom x y z dx dy dz Fx Fy Fz work
C1 -0.64 3.79 1.52 -0.04 -0.04 0.04 2.49 3.00 -2.25 0.15
C2 0.18 2.95 0.60 0.02 0.05 0.06 -2.96 -1.97 -0.52 0.09
C3 1.62 3.01 0.82 -0.04 0.06 -0.03 2.70 -1.79 -0.33 0.10
C4 -0.45 1.53 0.66 -0.08 0.02 0.04 4.03 0.57 -2.27 0.20
C5 -1.36 0.92 1.43 -0.02 -0.02 0.01 -1.31 0.63 1.15 -0.01
C6 -1.47 -0.41 1.07 -0.03 0.02 0.00 2.29 0.34 -2.48 0.03
C7 -0.52 -0.64 0.01 0.01 0.04 -0.05 -3.04 -0.78 3.08 0.11
C8 -0.26 -1.88 -0.60 -0.06 0.03 0.05 2.77 -1.53 -2.44 0.17
C9 0.99 -2.11 -1.24 -0.06 -0.02 0.01 1.51 1.94 0.97 0.06
C10 1.35 -3.28 -1.85 0.00 -0.01 0.08 -1.47 -0.72 -0.71 0.02
C11 0.33 -4.24 -1.95 -0.07 0.03 0.05 4.77 -2.06 -2.14 0.25
Cl12 0.81 -5.79 -2.79 0.04 -0.05 0.05 -0.73 1.33 0.75 0.03
C13 -0.85 -4.08 -1.37 0.00 0.04 0.03 -2.89 -6.92 -2.28 0.17
C14 -1.09 -2.98 -0.76 0.05 -0.04 -0.02 -4.89 6.32 4.95 0.30
N15 0.14 0.51 -0.16 0.02 0.00 0.02 0.35 2.50 -0.33 0.00
H16 -1.62 3.89 1.24 0.05 0.06 -0.02 -2.26 -0.40 -0.33 0.07
H17 -0.25 4.83 1.40 -0.02 -0.02 0.01 -0.15 -0.35 0.19 -0.01
H18 -0.46 3.58 2.49 0.01 0.07 -0.03 0.08 -1.03 3.26 0.08
H19 -0.02 3.33 -0.38 -0.03 0.07 0.10 -0.26 0.22 -1.11 0.04
H20 2.25 2.23 0.21 0.02 -0.08 0.04 -1.18 1.76 0.69 0.07
H21 1.80 2.68 1.81 -0.04 0.08 -0.06 0.29 -0.48 1.40 0.07
H22 2.06 4.00 0.81 0.02 0.04 0.05 -0.07 0.16 -0.64 0.01
H23 -1.91 1.46 2.17 0.00 0.01 -0.01 -0.17 -0.16 0.14 0.00
H24 -2.07 -1.13 1.50 0.01 0.04 -0.02 -1.23 -1.50 0.79 0.04
H25 1.83 -1.38 -1.19 0.02 -0.05 -0.02 -0.93 -0.21 0.11 0.01
H26 2.29 -3.41 -2.34 -0.03 0.00 0.04 0.28 -0.12 0.04 0.00
H27 -1.62 -4.96 -1.50 -0.04 -0.05 -0.02 1.43 2.02 0.49 0.08
H28 -2.11 -2.79 -0.28 0.01 0.01 0.02 1.21 -0.67 -0.78 0.01
H29 0.83 0.68 -0.89 0.06 0.03 0.04 -0.66 -0.10 0.62 0.01

Sum of the work: 2.17 eV. Energy above the relaxed shape: 2.14 eV

**C#CC[C@H](CN)C(C)(C)C**

atom x y z dx dy dz Fx Fy Fz work
C1 0.65 0.94 -3.13 -0.08 -0.03 -0.02 1.68 0.81 -0.71 0.07
C2 0.12 0.17 -2.35 0.04 -0.10 0.03 1.51 3.66 -2.88 0.20
C3 -0.73 -0.56 -1.56 0.02 0.02 -0.03 1.88 -1.57 3.57 0.05
C4 -0.79 -0.16 -0.06 -0.09 0.09 -0.03 3.56 -2.78 3.90 0.34
C5 -1.36 1.18 0.33 -0.05 0.05 0.12 1.71 -0.33 -1.77 0.16
N6 -2.70 1.00 -0.05 0.04 -0.11 0.08 -0.38 6.89 -4.86 0.58
C7 0.73 -0.40 0.74 0.06 0.05 0.06 -2.74 0.95 -5.94 0.24
C8 1.61 0.83 0.48 0.01 0.08 -0.02 0.47 -0.78 -0.47 0.02
C9 1.20 -1.65 0.08 -0.17 0.05 -0.06 5.60 1.27 5.35 0.60
C10 0.56 -0.69 2.10 0.14 -0.03 -0.07 -11.43 1.83 2.44 0.91
H11 1.34 1.61 -3.75 0.02 0.02 0.00 -1.65 -1.54 1.33 0.03
H12 -1.70 -0.52 -1.81 0.09 -0.05 0.04 -3.75 0.10 -1.78 0.21
H13 -0.33 -1.56 -1.70 0.14 0.06 -0.01 -0.72 -0.53 0.69 0.07
H14 -1.30 -1.03 0.53 0.08 -0.05 0.09 0.08 1.61 -1.30 0.10
H15 -0.89 1.93 -0.44 -0.07 0.08 -0.01 -0.75 -0.89 1.74 0.02
H16 -1.22 1.50 1.39 -0.09 0.06 0.14 0.40 -0.26 -0.78 0.08
H17 -3.02 2.05 -0.24 0.08 0.00 -0.08 -0.06 -3.15 0.48 0.02
H18 -3.29 0.62 0.56 -0.03 0.01 -0.01 -2.75 -2.01 3.56 -0.01
H19 1.15 1.68 1.03 -0.03 0.02 0.09 0.67 -0.27 -0.87 0.05
H20 1.89 0.95 -0.61 0.08 0.01 -0.06 -1.11 0.41 1.14 0.08
H21 2.59 0.58 0.87 0.04 0.03 -0.14 0.33 0.26 0.74 0.04
H22 0.77 -2.52 0.34 0.05 0.05 0.14 -2.08 -2.47 0.40 0.09
H23 1.65 -1.61 -0.81 -0.03 -0.04 0.09 1.09 0.28 -3.71 0.19
H24 2.38 -1.89 0.83 0.12 0.02 0.10 -2.76 0.49 -1.96 0.26
H25 -0.21 0.19 2.71 -0.11 0.00 0.09 2.71 -1.59 -1.62 0.22
H26 -0.28 -1.47 2.35 -0.10 0.08 0.01 2.47 0.42 -0.69 0.11
H27 1.41 -0.72 2.52 0.04 0.06 -0.18 6.01 -0.82 4.01 0.27

Sum of the work: 4.99 eV. Energy above the relaxed shape: 5.51 eV

**COC[C@@H]1CC[C@H](c2ccncc2)CC1**

atom x y z dx dy dz Fx Fy Fz work
C1 3.13 -1.80 0.67 -0.09 -0.01 0.00 0.56 -15.59 -5.14 -0.05
O2 1.99 -2.20 -0.11 -0.07 -0.09 -0.04 1.19 1.53 1.39 0.14
C3 2.12 -1.56 -1.38 0.03 0.06 0.02 -5.57 -3.37 -0.32 0.19
C4 1.05 -0.52 -1.69 0.08 0.09 -0.06 -2.72 -4.53 2.98 0.40
C5 1.15 0.56 -0.75 0.01 -0.06 -0.01 1.30 5.36 0.86 0.16
C6 -0.02 1.62 -1.03 -0.05 -0.01 -0.04 5.02 2.06 -1.08 0.11
C7 -1.25 0.99 -0.72 0.11 -0.06 -0.01 -8.73 1.68 -0.34 0.53
C8 -1.72 1.01 0.74 -0.08 0.02 -0.04 5.40 -6.37 -3.19 0.22
C9 -1.25 0.09 1.64 0.05 0.16 0.02 2.03 -7.24 1.04 0.52
C10 -1.57 -0.05 3.05 0.02 -0.07 0.07 -2.43 10.55 -13.57 0.87
N11 -2.25 0.95 3.42 -0.07 -0.11 -0.14 -1.62 5.35 5.22 0.60
C12 -2.31 2.16 2.76 0.19 0.08 0.01 -2.94 -3.79 -1.44 0.44
C13 -2.23 1.99 1.33 0.03 -0.09 -0.05 -4.04 10.78 4.42 0.66
C14 -1.62 -0.23 -1.54 -0.07 0.03 -0.05 3.98 -1.60 -0.59 0.15
C15 -0.37 -1.19 -1.40 0.02 0.07 0.00 -0.90 -0.86 -3.76 0.04
H16 3.14 -2.19 1.57 0.06 0.00 -0.10 -0.70 -1.93 4.28 0.23
H17 4.10 -2.25 0.19 -0.01 -0.01 -0.04 -1.48 0.84 0.53 0.01
H18 3.20 -0.95 0.68 -0.16 -0.24 -0.06 1.37 16.55 0.28 2.10
H19 1.99 -2.46 -1.93 0.03 0.00 0.15 -0.16 0.02 -1.64 0.13
H20 2.95 -1.14 -1.65 -0.11 0.02 -0.03 5.49 2.00 -0.48 0.27
H21 1.04 -0.18 -2.67 0.00 0.10 0.00 0.42 0.55 -2.07 -0.03
H22 2.19 1.07 -0.86 0.08 -0.02 0.07 -1.54 -0.44 0.00 0.06
H23 1.09 0.38 0.32 -0.05 0.07 0.01 -0.12 -0.87 -0.23 0.03
H24 0.08 2.01 -2.15 0.01 0.06 -0.12 -0.49 -1.05 2.12 0.16
H25 0.18 2.57 -0.41 0.00 0.04 -0.03 -0.48 -1.42 -0.76 0.02
H26 -2.13 1.67 -1.11 -0.04 -0.09 0.00 1.64 -0.35 0.50 0.02
H27 -0.77 -0.96 1.30 0.04 -0.01 0.05 -0.62 2.71 0.14 0.02
H28 -1.30 -0.70 3.57 0.03 0.10 -0.07 3.79 -10.59 8.17 0.76
H29 -3.04 2.91 3.17 -0.05 -0.01 -0.05 1.39 -0.71 -0.29 0.02
H30 -2.64 2.93 0.87 -0.08 -0.01 0.08 0.71 -1.17 -0.33 0.04
H31 -1.71 0.03 -2.61 -0.04 0.01 -0.07 0.01 0.15 0.46 0.02
H32 -2.37 -0.95 -1.32 0.11 -0.21 -0.13 -1.38 0.59 0.86 0.19
H33 -0.66 -2.06 -2.11 -0.11 -0.02 0.03 1.11 1.19 0.29 0.07
H34 -0.45 -1.75 -0.51 -0.07 0.00 -0.08 0.54 -0.01 1.67 0.09

Sum of the work: 9.17 eV. Energy above the relaxed shape: 8.59 eV